**Reaction enthalpies from bond strengths, computed (isolated molecules, 298.15 K, bond dissociation enthalpies in kJ/mol, ±2 kJ/mol)**

O=C(c1ccccc1)C1CC1 + Cl -> O=C(c1ccccc1)C1CC1Cl + [H][H]: ΔH 68.3 kJ/mol
  broken: C-H in O=C(c1ccccc1)C1CC1 456.7, Cl-H in Cl 431.1
  formed: C-Cl in O=C(c1ccccc1)C1CC1Cl 384.1, H-H in [H][H] 435.4